# Bond dissociation enthalpies, computed (gas phase, 298.15 K, ±2 kJ/mol)

## COC(=O)CNC(=O)c1cccc(C2CC2)c1

bond,radicals formed,bond dissociation enthalpy (kJ/mol)
C-H,COC(=O)[CH]NC(=O)c1cccc(C2CC2)c1 + [H],350
C-C,CO[C]=O + [CH2]NC(=O)c1cccc(C2CC2)c1,365
C-O,[CH3] + [O]C(=O)CNC(=O)c1cccc(C2CC2)c1,376
C-N,[CH2]C(=O)OC + [NH]C(=O)c1cccc(C2CC2)c1,382
C-N,COC(=O)C[NH] + O=[C]c1cccc(C2CC2)c1,405
C-H,COC(=O)CNC(=O)c1cccc([C]2CC2)c1 + [H],411
C-H,[CH2]OC(=O)CNC(=O)c1cccc(C2CC2)c1 + [H],418
C-O,C[O] + O=[C]CNC(=O)c1cccc(C2CC2)c1,428
C-C,COC(=O)CN[C]=O + [c]1cccc(C2CC2)c1,428
C-H,COC(=O)CNC(=O)c1cccc(C2[CH]C2)c1 + [H],454
N-H,COC(=O)C[N]C(=O)c1cccc(C2CC2)c1 + [H],455
C-H,COC(=O)CNC(=O)c1[c]ccc(C2CC2)c1 + [H],467
C-H,COC(=O)CNC(=O)c1[c]c(C2CC2)ccc1 + [H],471
C-H,COC(=O)CNC(=O)c1cc[c]c(C2CC2)c1 + [H],471
C-H,COC(=O)CNC(=O)c1c[c]cc(C2CC2)c1 + [H],472
C-C,COC(=O)CNC(=O)c1c[c]ccc1 + [CH]1CC1,473

## C=CCS(=O)(=O)NCC(N)=O

bond,radicals formed,bond dissociation enthalpy (kJ/mol)
C-S,[CH2]C=C + NC(=O)CN[S](=O)=O,253
N-S,C=CC[S](=O)=O + [NH]CC(N)=O,307
C-C,[CH2]NS(=O)(=O)CC=C + N[C]=O,346
C-N,C=CCS([NH])(=O)=O + [CH2]C(N)=O,361
C-H,C=C[CH]S(=O)(=O)NCC(N)=O + [H],364
C-H,C=CCS(=O)(=O)N[CH]C(N)=O + [H],384
N-H,C=CCS(=O)(=O)[N]CC(N)=O + [H],424
C-N,C=CCS(=O)(=O)NC[C]=O + [NH2],424
C-C,[CH]=C + [CH2]S(=O)(=O)NCC(N)=O,432
C-H,C=[C]CS(=O)(=O)NCC(N)=O + [H],460
C-H,[CH]=CCS(=O)(=O)NCC(N)=O + [H],468
N-H,C=CCS(=O)(=O)NCC([NH])=O + [H],481

## C=C(C)[SiH2]Cc1cccs1

bond,radicals formed,bond dissociation enthalpy (kJ/mol)
C-Si,C=C(C)[SiH2] + [CH2]c1cccs1,305
C-H,C=C(C)[SiH2][CH]c1cccs1 + [H],354
C-H,[CH2]C(=C)[SiH2]Cc1cccs1 + [H],370
Si-H,C=C(C)[SiH]Cc1cccs1 + [H],386
C-C,C=[C][SiH2]Cc1cccs1 + [CH3],391
C-Si,C=[C]C + [SiH2]Cc1cccs1,400
C-C,[CH2][SiH2]C(=C)C + [c]1cccs1,448
C-H,[CH]=C(C)[SiH2]Cc1cccs1 + [H],452
C-H,C=C(C)[SiH2]Cc1c[c]cs1 + [H],482
C-H,C=C(C)[SiH2]Cc1[c]ccs1 + [H],483
C-H,C=C(C)[SiH2]Cc1cc[c]s1 + [H],492

## O=[N+]([O-])c1ccc(CO)cc1

bond,radicals formed,bond dissociation enthalpy (kJ/mol)
C-N,O=[N+][O-] + OCc1cc[c]cc1,309
C-O,[CH2]c1ccc([N+](=O)[O-])cc1 + [OH],336
C-H,O=[N+]([O-])c1ccc([CH]O)cc1 + [H],339
C-C,O=[N+]([O-])c1cc[c]cc1 + [CH2]O,417
O-H,[O]Cc1ccc([N+](=O)[O-])cc1 + [H],440
C-H,O=[N+]([O-])c1c[c]c(CO)cc1 + [H],474
C-H,O=[N+]([O-])c1[c]cc(CO)cc1 + [H],483